Calculated isomers (isolated molecules, 298.15 K)

**C4H10N2O2Si (±0.4 kcal/mol)**

{"isomer": "NC(=O)CC(=O)NC[SiH3]", "relative_enthalpy_kcal_per_mol": 0.0}
{"isomer": "N[C@@H]([SiH3])C(=O)NCC=O", "relative_enthalpy_kcal_per_mol": 22.7}
{"isomer": "CC(=O)N/C(C[SiH3])=N\\O", "relative_enthalpy_kcal_per_mol": 40.0}
{"isomer": "NC/C=N/OC(=O)C[SiH3]", "relative_enthalpy_kcal_per_mol": 57.3}
{"isomer": "NCCC(=O)O/N=C\\[SiH3]", "relative_enthalpy_kcal_per_mol": 60.4}
{"isomer": "CC(=O)NC[C@@H]([SiH3])N=O", "relative_enthalpy_kcal_per_mol": 63.9}

**C5H9FO2S (±0.4 kcal/mol)**

{"isomer": "CS[C@@H](O)CC(=O)CF", "relative_enthalpy_kcal_per_mol": 0.0}
{"isomer": "CS(=O)(=O)[C@@H]1CC[C@H]1F", "relative_enthalpy_kcal_per_mol": 12.3}
{"isomer": "C[S@@](=O)CO/C=C/CF", "relative_enthalpy_kcal_per_mol": 37.7}

**C6H12OS (±0.18 kcal/mol)**

{"isomer": "C[C@@H]1SC[C@H]1CCO", "relative_enthalpy_kcal_per_mol": 0.0}
{"isomer": "C[C@@H]1SC[C@@H]1CCO", "relative_enthalpy_kcal_per_mol": 1.3}